Hydrolysis of the C(=O)-O bond with O by substituent, computed (isolated molecules, 298.15 K, machine-learned potential, ±3 kJ/mol):

| substituent | molecule | product | reaction enthalpy (kJ/mol) |
| --- | --- | --- | --- |
| chloro | CC(=O)NC(O)C(=O)OCCl | CC(=O)NC(O)C(=O)O + OCCl | -17 |
| fluoro | CC(=O)NC(O)C(=O)OCF | CC(=O)NC(O)C(=O)O + OCF | -17 |
| nitro | CC(=O)NC(O)C(=O)OC[N+](=O)[O-] | CC(=O)NC(O)C(=O)O + O=[N+]([O-])CO | -15 |
| acetyl | CC(=O)COC(=O)C(O)NC(C)=O | CC(=O)CO + CC(=O)NC(O)C(=O)O | -14 |
| formyl | CC(=O)NC(O)C(=O)OCC=O | CC(=O)NC(O)C(=O)O + O=CCO | -11 |
| bromo | CC(=O)NC(O)C(=O)OCBr | CC(=O)NC(O)C(=O)O + OCBr | -10 |
| trifluoromethyl | CC(=O)NC(O)C(=O)OCC(F)(F)F | CC(=O)NC(O)C(=O)O + OCC(F)(F)F | -8 |
| carboxy | CC(=O)NC(O)C(=O)OCC(=O)O | CC(=O)NC(O)C(=O)O + O=C(O)CO | -7 |
| methoxy | COCOC(=O)C(O)NC(C)=O | CC(=O)NC(O)C(=O)O + COCO | -7 |
| cyano | CC(=O)NC(O)C(=O)OCC#N | CC(=O)NC(O)C(=O)O + N#CCO | -5 |
| methylsulfonyl | CC(=O)NC(O)C(=O)OCS(C)(=O)=O | CC(=O)NC(O)C(=O)O + CS(=O)(=O)CO | -4 |
| mercapto | CC(=O)NC(O)C(=O)OCS | CC(=O)NC(O)C(=O)O + OCS | -2 |
| acetamido | CC(=O)NCOC(=O)C(O)NC(C)=O | CC(=O)NC(O)C(=O)O + CC(=O)NCO | -1 |
| hydroxy | CC(=O)NC(O)C(=O)OCO | CC(=O)NC(O)C(=O)O + OCO | 0 |
| ethynyl | C#CCOC(=O)C(O)NC(C)=O | C#CCO + CC(=O)NC(O)C(=O)O | 0 |
| aminomethyl | CC(=O)NC(O)C(=O)OCCN | CC(=O)NC(O)C(=O)O + NCCO | 2 |
| carbamoyl | CC(=O)NC(O)C(=O)OCC(N)=O | CC(=O)NC(O)C(=O)O + NC(=O)CO | 6 |
| phenyl | CC(=O)NC(O)C(=O)OCc1ccccc1 | CC(=O)NC(O)C(=O)O + OCc1ccccc1 | 6 |
| benzyl | CC(=O)NC(O)C(=O)OCCc1ccccc1 | CC(=O)NC(O)C(=O)O + OCCc1ccccc1 | 7 |
| tert-butyl | CC(=O)NC(O)C(=O)OCC(C)(C)C | CC(=O)NC(O)C(=O)O + CC(C)(C)CO | 7 |
| vinyl | C=CCOC(=O)C(O)NC(C)=O | C=CCO + CC(=O)NC(O)C(=O)O | 7 |
| amino | CC(=O)NC(O)C(=O)OCN | CC(=O)NC(O)C(=O)O + NCO | 8 |
| cyclopropyl | CC(=O)NC(O)C(=O)OCC1CC1 | CC(=O)NC(O)C(=O)O + OCC1CC1 | 8 |
| dimethylamino | CC(=O)NC(O)C(=O)OCN(C)C | CC(=O)NC(O)C(=O)O + CN(C)CO | 10 |
| H | COC(=O)C(O)NC(C)=O | CC(=O)NC(O)C(=O)O + CO | 10 |
| isopropyl | CC(=O)NC(O)C(=O)OCC(C)C | CC(=O)NC(O)C(=O)O + CC(C)CO | 10 |
| methyl | CCOC(=O)C(O)NC(C)=O | CC(=O)NC(O)C(=O)O + CCO | 10 |
| ethyl | CCCOC(=O)C(O)NC(C)=O | CC(=O)NC(O)C(=O)O + CCCO | 11 |
| hydroxymethyl | CC(=O)NC(O)C(=O)OCCO | CC(=O)NC(O)C(=O)O + OCCO | 12 |